Calculated isomers (gas phase, 298.15 K)

**C8H15F (±0.008 eV)**

isomer: ΔH relative to the lowest isomer listed (eV)
CC[C@H]1CC[C@H](F)CC1: 0.000
CC[C@H]1CC[C@@H](F)CC1: 0.002

**C5H8OS2Si (±0.018 eV)**

SCO[SiH2]c1cccs1: 0.671
S[SiH2]OCc1cccs1: 0.000